Calculated electron affinities of radicals (isolated molecules, 298.15 K, machine-learned potential, ±0.6 kcal/mol):

radical: anion; electron affinity (kcal/mol)
- [CH2]C(=O)Nc1cccc(OCCC)c1: [CH2-]C(=O)Nc1cccc(OCCC)c1; 45.6
- [CH2]C(=O)c1cccc(OCCC)c1: [CH2-]C(=O)c1cccc(OCCC)c1; 48.2
- CCCOc1cccc([N]C(C)=O)c1: CCCOc1cccc([N-]C(C)=O)c1; 61.8
- CCCOc1cccc(C([NH])=O)c1: CCCOc1cccc(C([NH-])=O)c1; 70.4